**Calculated conformers (isolated molecules, atoms numbered as in the SMILES, hydrogens last, ±0.1 kcal/mol)**

CS(=O)(=O)c1sncc1C(=O)N[C@@H]1CC[C@@H]2NCC[C@@H]21

conformer: shape | relative energy (kcal/mol)
- 1: C1-S2-C5-S6 -108°; C8-C9-C10-O11 20°; C9-C10-N12-C13 175°; C10-N12-C13-C14 -170°; hydrogen bond N12-H···O4 1.92 Å | 0.00
- 2: C1-S2-C5-S6 109°; C8-C9-C10-O11 -119°; C9-C10-N12-C13 170°; C10-N12-C13-C14 -77°; hydrogen bond N12-H···N17 2.14 Å | 0.38
- 3: C1-S2-C5-S6 -114°; C8-C9-C10-O11 22°; C9-C10-N12-C13 176°; C10-N12-C13-C14 -77°; hydrogen bond N12-H···O4 1.99 Å | 0.71
- 4: C1-S2-C5-S6 -111°; C8-C9-C10-O11 132°; C9-C10-N12-C13 -174°; C10-N12-C13-C14 -173° | 1.26
- 5: C1-S2-C5-S6 111°; C8-C9-C10-O11 -133°; C9-C10-N12-C13 -179°; C10-N12-C13-C14 -174° | 2.35

CS(=O)(=O)c1sncc1C(=O)N[C@@H]1CC[C@@H]2NCC[C@H]21

- 1: C1-S2-C5-S6 113°; C8-C9-C10-O11 -20°; C9-C10-N12-C13 -177°; C10-N12-C13-C14 -161°; hydrogen bond N12-H···O4 1.94 Å | 0.00
- 2: C1-S2-C5-S6 112°; C8-C9-C10-O11 -18°; C9-C10-N12-C13 -177°; C10-N12-C13-C14 -70°; hydrogen bond N12-H···O4 1.93 Å | 0.24
- 3: C1-S2-C5-S6 -114°; C8-C9-C10-O11 29°; C9-C10-N12-C13 -177°; C10-N12-C13-C14 -152°; hydrogen bond N12-H···O4 1.96 Å | 0.85
- 4: C1-S2-C5-S6 114°; C8-C9-C10-O11 -24°; C9-C10-N12-C13 180°; C10-N12-C13-C14 59°; hydrogen bond N12-H···O3 1.94 Å | 1.37
- 5: C1-S2-C5-S6 -111°; C8-C9-C10-O11 129°; C9-C10-N12-C13 -172°; C10-N12-C13-C14 -165° | 1.51

CC(C)(C)O/N=C/OC[C@@H]1CCCN(C(=O)N[C@@H]2CCCNC2)C1

- 1: C1-C2-O5-N6 63°; C2-O5-N6-C7 -179°; N6-C7-O8-C9 4°; C7-O8-C9-C10 169°; O8-C9-C10-C11 -178°; N17 on C18 axial | 0.00
- 2: C1-C2-O5-N6 180°; C2-O5-N6-C7 -179°; N6-C7-O8-C9 0°; C7-O8-C9-C10 177°; O8-C9-C10-C11 -58°; N17 on C18 equatorial | 6.80
- 3: C1-C2-O5-N6 179°; C2-O5-N6-C7 179°; N6-C7-O8-C9 0°; C7-O8-C9-C10 178°; O8-C9-C10-C11 -61°; N17 on C18 axial | 7.41
- 4: C1-C2-O5-N6 -63°; C2-O5-N6-C7 -177°; N6-C7-O8-C9 0°; C7-O8-C9-C10 -78°; O8-C9-C10-C11 -66°; N17 on C18 equatorial | 7.42
- 5: C1-C2-O5-N6 180°; C2-O5-N6-C7 173°; N6-C7-O8-C9 0°; C7-O8-C9-C10 177°; O8-C9-C10-C11 -63° | 9.49

CC(C)(C)O/N=C/OC[C@@H]1CCCN(C(=O)N[C@H]2CCCNC2)C1

- 1: C1-C2-O5-N6 -178°; C2-O5-N6-C7 -170°; N6-C7-O8-C9 -2°; C7-O8-C9-C10 -158°; O8-C9-C10-C11 -174°; N17 on C18 equatorial | 0.00
- 2: C1-C2-O5-N6 179°; C2-O5-N6-C7 151°; N6-C7-O8-C9 1°; C7-O8-C9-C10 71°; O8-C9-C10-C11 176°; N17 on C18 equatorial | 1.39
- 3: C1-C2-O5-N6 -61°; C2-O5-N6-C7 174°; N6-C7-O8-C9 148°; C7-O8-C9-C10 -67°; O8-C9-C10-C11 -52°; N17 on C18 equatorial | 1.48
- 4: C1-C2-O5-N6 179°; C2-O5-N6-C7 176°; N6-C7-O8-C9 -1°; C7-O8-C9-C10 -179°; O8-C9-C10-C11 177°; N17 on C18 equatorial | 1.49
- 5: C1-C2-O5-N6 177°; C2-O5-N6-C7 158°; N6-C7-O8-C9 -170°; C7-O8-C9-C10 66°; O8-C9-C10-C11 166°; N17 on C18 equatorial | 2.80